Calculated conformers of C#C/C=C/O[C@@H](C=C)OC(F)(F)F (isolated molecules, atoms numbered as in the SMILES, hydrogens last, machine-learned potential, ±0.4 kJ/mol):

| conformer | shape | energy above the lowest (kJ/mol) |
| --- | --- | --- |
| 1 | C3-C4-O5-C6 174°; C4-O5-C6-C7 -58°; O5-C6-C7-C8 133°; O5-C6-O9-C10 87°; C6-O9-C10-F11 -179° | 0.0 |
| 2 | C3-C4-O5-C6 178°; C4-O5-C6-C7 171°; O5-C6-C7-C8 -127°; O5-C6-O9-C10 137°; C6-O9-C10-F11 179° | 1.9 |
| 3 | C3-C4-O5-C6 171°; C4-O5-C6-C7 167°; O5-C6-C7-C8 127°; O5-C6-O9-C10 130°; C6-O9-C10-F11 180° | 3.0 |
| 4 | C3-C4-O5-C6 169°; C4-O5-C6-C7 169°; O5-C6-C7-C8 -8°; O5-C6-O9-C10 132°; C6-O9-C10-F11 59° | 3.0 |
| 5 | C3-C4-O5-C6 163°; C4-O5-C6-C7 -60°; O5-C6-C7-C8 -111°; O5-C6-O9-C10 85°; C6-O9-C10-F11 -59° | 4.2 |